Computed bonds broken and formed (gas phase, 298.15 K, bond dissociation enthalpies in kJ/mol, ±2 kJ/mol)

O=C(O)C(S)Cc1cccs1 + S -> Sc1cccs1 + CC(S)C(=O)O: ΔH 24 kJ/mol
  broken: C-C in O=C(O)C(S)Cc1cccs1 450, S-H in S 380
  formed: C-S in Sc1cccs1 384, C-H in CC(S)C(=O)O 422

O=C(O)CC(C(=O)O)c1ccc(Cl)cc1 + Cl -> O=C(O)CC(C(=O)O)c1ccc(Cl)c(Cl)c1 + [H][H]: ΔH 72 kJ/mol
  broken: C-H in O=C(O)CC(C(=O)O)c1ccc(Cl)cc1 479, Cl-H in Cl 431
  formed: C-Cl in O=C(O)CC(C(=O)O)c1ccc(Cl)c(Cl)c1 403, H-H in [H][H] 435